Calculated positions (Å), a relaxed molecule. Atoms in the order of the SMILES, hydrogens last

atom x y z
C1 1.50 -0.59 1.42
C2 1.00 0.84 1.25
C3 2.17 1.76 0.87
C4 0.40 1.33 2.57
C5 -0.05 0.96 0.19
C6 -0.54 -0.03 -0.57
C7 -1.56 0.26 -1.56
N8 -2.14 -0.55 -2.37
O9 -1.63 -1.87 -2.18
C10 -2.27 -2.71 -3.03
F11 -2.07 -2.38 -4.30
F12 -3.57 -2.76 -2.82
F13 -1.76 -3.91 -2.82
H14 0.70 -1.26 1.70
H15 1.95 -0.96 0.50
H16 2.26 -0.63 2.20
H17 1.84 2.79 0.74
H18 2.93 1.74 1.66
H19 2.64 1.43 -0.06
H20 0.03 2.35 2.48
H21 -0.43 0.69 2.88
H22 1.15 1.31 3.36
H23 -0.44 1.97 0.04
H24 -0.20 -1.04 -0.48
H25 -1.92 1.27 -1.67

Bonds of each atom but hydrogen, with their lengths:
C1: C2 1.52, H14 1.08, H15 1.09, H16 1.09
C2: C1 1.52, C3 1.54, C4 1.53, C5 1.50
C3: C2 1.54, H17 1.09, H18 1.10, H19 1.09
C4: C2 1.53, H20 1.09, H21 1.09, H22 1.09
C5: C2 1.50, C6 1.34, H23 1.09
C6: C5 1.34, C7 1.45, H24 1.07
C7: C6 1.45, N8 1.28, H25 1.08
N8: C7 1.28, O9 1.43
O9: N8 1.43, C10 1.36
C10: O9 1.36, F11 1.33, F12 1.32, F13 1.32
F11: C10 1.33
F12: C10 1.32
F13: C10 1.32

Double bonds: C5=C6, C7=N8

SMILES: CC(C)(C)/C=C/C=N\OC(F)(F)F